## Conformers, calculated (gas phase, atoms numbered as in the SMILES, hydrogens last, from a machine-learned potential, ±0.4 kJ/mol)

### C=CO[C@H](C#N)/C=C/OC(C)=O

conformer	shape	energy above the lowest (kJ/mol)
1	C1-C2-O3-C4 2°; C2-O3-C4-C5 -71°; O3-C4-C7-C8 -119°; C7-C8-O9-C10 178°; C8-O9-C10-C11 180°	0.00
2	C1-C2-O3-C4 5°; C2-O3-C4-C5 -73°; O3-C4-C7-C8 119°; C7-C8-O9-C10 -176°; C8-O9-C10-C11 -177°	1.00
3	C1-C2-O3-C4 4°; C2-O3-C4-C5 -72°; O3-C4-C7-C8 -4°; C7-C8-O9-C10 177°; C8-O9-C10-C11 179°	3.25
4	C1-C2-O3-C4 0°; C2-O3-C4-C5 -159°; O3-C4-C7-C8 -126°; C7-C8-O9-C10 -178°; C8-O9-C10-C11 -179°	5.13
5	C1-C2-O3-C4 1°; C2-O3-C4-C5 -159°; O3-C4-C7-C8 -124°; C7-C8-O9-C10 -174°; C8-O9-C10-C11 -179°	5.17

### C=CO[C@H](C#N)/C=C\OC(C)=O

conformer	shape	energy above the lowest (kJ/mol)
1	C1-C2-O3-C4 3°; C2-O3-C4-C5 -72°; O3-C4-C7-C8 -129°; C7-C8-O9-C10 175°; C8-O9-C10-C11 178°	0.00
2	C1-C2-O3-C4 0°; C2-O3-C4-C5 -161°; O3-C4-C7-C8 -127°; C7-C8-O9-C10 180°; C8-O9-C10-C11 180°	1.23
3	C1-C2-O3-C4 -171°; C2-O3-C4-C5 -65°; O3-C4-C7-C8 -128°; C7-C8-O9-C10 179°; C8-O9-C10-C11 -179°	7.72
4	C1-C2-O3-C4 174°; C2-O3-C4-C5 -68°; O3-C4-C7-C8 -128°; C7-C8-O9-C10 177°; C8-O9-C10-C11 179°	7.85

### C=CO[C@H](C#N)/C=C/[S@@](C)=O

conformer	shape	energy above the lowest (kJ/mol)
1	C1-C2-O3-C4 4°; C2-O3-C4-C5 -72°; O3-C4-C7-C8 123°; C7-C8-S9-C10 -120°	0.00
2	C1-C2-O3-C4 3°; C2-O3-C4-C5 -72°; O3-C4-C7-C8 -1°; C7-C8-S9-C10 -117°	1.05
3	C1-C2-O3-C4 -9°; C2-O3-C4-C5 -155°; O3-C4-C7-C8 4°; C7-C8-S9-C10 -116°	5.80
4	C1-C2-O3-C4 -170°; C2-O3-C4-C5 -65°; O3-C4-C7-C8 -2°; C7-C8-S9-C10 -117°	7.98
5	C1-C2-O3-C4 -170°; C2-O3-C4-C5 -159°; O3-C4-C7-C8 4°; C7-C8-S9-C10 -116°	10.43

### C=CO[C@H](C#N)/C=C\[S@](C)=O

conformer	shape	energy above the lowest (kJ/mol)
1	C1-C2-O3-C4 6°; C2-O3-C4-C5 -160°; O3-C4-C7-C8 -134°; C7-C8-S9-C10 125°	0.00
2	C1-C2-O3-C4 2°; C2-O3-C4-C5 -74°; O3-C4-C7-C8 -133°; C7-C8-S9-C10 123°	0.29
3	C1-C2-O3-C4 3°; C2-O3-C4-C5 -72°; O3-C4-C7-C8 -158°; C7-C8-S9-C10 -106°	1.88
4	C1-C2-O3-C4 -1°; C2-O3-C4-C5 -164°; O3-C4-C7-C8 -153°; C7-C8-S9-C10 -106°	4.78

### C=CO[C@H](C#N)/C=C\[S@@](C)=O

conformer	shape	energy above the lowest (kJ/mol)
1	C1-C2-O3-C4 2°; C2-O3-C4-C5 -73°; O3-C4-C7-C8 -163°; C7-C8-S9-C10 -104°	0.00
2	C1-C2-O3-C4 3°; C2-O3-C4-C5 -162°; O3-C4-C7-C8 -149°; C7-C8-S9-C10 -101°	2.70
3	C1-C2-O3-C4 2°; C2-O3-C4-C5 -164°; O3-C4-C7-C8 -154°; C7-C8-S9-C10 -102°	2.80
4	C1-C2-O3-C4 -161°; C2-O3-C4-C5 -160°; O3-C4-C7-C8 -119°; C7-C8-S9-C10 -113°	9.37

### C=CO[C@H](C#N)/C=C\[SiH3]

conformer	shape	energy above the lowest (kJ/mol)
1	C1-C2-O3-C4 6°; C2-O3-C4-C5 -75°; O3-C4-C7-C8 -11°	0.00
2	C1-C2-O3-C4 3°; C2-O3-C4-C5 -73°; O3-C4-C7-C8 -129°	1.79
3	C1-C2-O3-C4 3°; C2-O3-C4-C5 -72°; O3-C4-C7-C8 -135°	1.84
4	C1-C2-O3-C4 -7°; C2-O3-C4-C5 -158°; O3-C4-C7-C8 26°	5.56
5	C1-C2-O3-C4 -2°; C2-O3-C4-C5 -162°; O3-C4-C7-C8 -144°	6.06